Bond dissociation enthalpies of CCCNC(=O)CC(=O)O, computed (gas phase, 298.15 K, from a machine-learned potential, ±2 kJ/mol)

{"bond": "C-C", "radicals_formed": "[CH2]C (ethyl radical) + [CH2]NC(=O)CC(=O)O", "bond_dissociation_enthalpy_kj_per_mol": 351.3}
{"bond": "C-C", "radicals_formed": "CCCN[C]=O + [CH2]C(=O)O", "bond_dissociation_enthalpy_kj_per_mol": 353.1}
{"bond": "C-C", "radicals_formed": "[CH2]C(=O)NCCC + O=[C]O", "bond_dissociation_enthalpy_kj_per_mol": 376.1}
{"bond": "C-C", "radicals_formed": "[CH3] (methyl radical) + [CH2]CNC(=O)CC(=O)O", "bond_dissociation_enthalpy_kj_per_mol": 379.1}
{"bond": "C-H", "radicals_formed": "CCCNC(=O)[CH]C(=O)O + [H] (hydrogen atom)", "bond_dissociation_enthalpy_kj_per_mol": 388.7}
{"bond": "C-H", "radicals_formed": "CC[CH]NC(=O)CC(=O)O + [H] (hydrogen atom)", "bond_dissociation_enthalpy_kj_per_mol": 390.9}
{"bond": "C-N", "radicals_formed": "[CH2]CC + [NH]C(=O)CC(=O)O", "bond_dissociation_enthalpy_kj_per_mol": 414.2}
{"bond": "C-H", "radicals_formed": "C[CH]CNC(=O)CC(=O)O + [H] (hydrogen atom)", "bond_dissociation_enthalpy_kj_per_mol": 417.2}
{"bond": "C-N", "radicals_formed": "CCC[NH] + O=[C]CC(=O)O", "bond_dissociation_enthalpy_kj_per_mol": 420.1}
{"bond": "C-H", "radicals_formed": "[CH2]CCNC(=O)CC(=O)O + [H] (hydrogen atom)", "bond_dissociation_enthalpy_kj_per_mol": 425.4}
{"bond": "N-H", "radicals_formed": "CCC[N]C(=O)CC(=O)O + [H] (hydrogen atom)", "bond_dissociation_enthalpy_kj_per_mol": 459.6}
{"bond": "C-O", "radicals_formed": "CCCNC(=O)C[C]=O + [OH] (hydroxyl radical)", "bond_dissociation_enthalpy_kj_per_mol": 461.2}
{"bond": "O-H", "radicals_formed": "CCCNC(=O)CC([O])=O + [H] (hydrogen atom)", "bond_dissociation_enthalpy_kj_per_mol": 466.1}